**Proton affinities, calculated (isolated molecules, 298.15 K, machine-learned potential, ±0.03 eV)**

C#Cc1cccc(S(=O)(=O)NCS)c1

ion formed	atom	proton affinity (eV)
C#Cc1cccc(S(=O)(=[OH+])NCS)c1	O	8.422

C#Cc1cccc(S(=O)(=O)NC[N+](=O)[O-])c1

ion formed	atom	proton affinity (eV)
C#Cc1cccc(S(=O)(=[OH+])NC[N+](=O)[O-])c1	O	8.358

C=CCNS(=O)(=O)c1cccc(Br)c1

ion formed	atom	proton affinity (eV)
C=CCNS(=O)(=[OH+])c1cccc(Br)c1	O	8.518